Conformers (computed, isolated molecules, atoms numbered as in the SMILES, hydrogens last, ±0.1 kcal/mol)

C#Cc1nc(OC(F)(F)F)nc2cnnc(C=O)c12:

conformer: shape | relative energy (kcal/mol)
1: N4-C5-O6-C7 179°; C5-O6-C7-F8 -178°; N15-C16-C17-O18 147° | 0.00
2: N4-C5-O6-C7 2°; C5-O6-C7-F8 178°; N15-C16-C17-O18 147° | 0.53
3: N4-C5-O6-C7 -179°; C5-O6-C7-F8 -180°; N15-C16-C17-O18 -58° | 2.50
4: N4-C5-O6-C7 -1°; C5-O6-C7-F8 -61°; N15-C16-C17-O18 58° | 3.13

N#CN1CCC(C(F)(F)F)CC1:

1: C5-C6-C7-F8 -58° | 0.00
2: C5-C6-C7-F8 62° | 0.26
3: C5-C6-C7-F8 54° | 5.30
4: C5-C6-C7-F8 -62° | 6.02

O[C@H](c1ccccc1)[C@@H]1CSC[C@H]2CCS[C@@H]21:

1: H18-O1-C2-C3 85°; O1-C2-C3-C4 161°; O1-C2-C9-C10 64°; C2 on C9 axial; C14 on C13 equatorial; S16 on C17 equatorial | 0.00
2: H18-O1-C2-C3 -49°; O1-C2-C3-C4 -51°; O1-C2-C9-C10 -58°; C2 on C9 axial; C14 on C13 equatorial; S16 on C17 equatorial | 1.73
3: H18-O1-C2-C3 -159°; O1-C2-C3-C4 -16°; O1-C2-C9-C10 68° | 2.73
4: H18-O1-C2-C3 -151°; O1-C2-C3-C4 -61°; O1-C2-C9-C10 -45°; C2 on C9 axial; C14 on C13 equatorial; S16 on C17 equatorial | 3.83

CC(=O)Oc1cc([N+](=O)[O-])on1:

1: C1-C2-O4-C5 180°; C2-O4-C5-C6 -35°; C6-C7-N8-O9 0° | 0.00
2: C1-C2-O4-C5 -180°; C2-O4-C5-C6 0°; C6-C7-N8-O9 0° | 0.12
3: C1-C2-O4-C5 19°; C2-O4-C5-C6 -143°; C6-C7-N8-O9 180° | 4.72

16
CC(=O)Oc1cc([N+](=O)[O-])on1 conformer 1, 0.00 kcal/mol
C 3.1216 -1.2623 0.0930
C 1.6409 -1.0761 0.0694
O 0.8070 -1.9052 -0.1369
O 1.3407 0.2449 0.3315
C 0.0394 0.6205 0.3470
C -1.0567 0.1677 -0.4348
C -2.0323 0.9943 -0.0023
N -3.4186 1.0738 -0.3936
O -3.7714 0.2745 -1.2479
O -4.1083 1.9172 0.1491
O -1.6188 1.8519 0.9255
N -0.2716 1.6061 1.1515
H 3.5817 -0.6101 -0.6459
H 3.5064 -0.9776 1.0698
H 3.3548 -2.2988 -0.1184
H -1.1147 -0.6209 -1.1569

16
CC(=O)Oc1cc([N+](=O)[O-])on1 conformer 2, 0.12 kcal/mol
C 0.1477 -0.8435 3.2699
C 0.1987 -0.8379 1.7777
O 0.5022 -1.7437 1.0611
O -0.1666 0.4080 1.3190
C -0.2029 0.6709 -0.0080
C 0.0805 -0.1355 -1.1447
C -0.1552 0.7455 -2.1416
N -0.0573 0.5709 -3.5706
O 0.2967 -0.5376 -3.9435
O -0.3315 1.5265 -4.2732
O -0.5349 1.9409 -1.7074
N -0.5659 1.8923 -0.3215
H 0.4371 -1.8222 3.6334
H 0.8172 -0.0795 3.6589
H -0.8596 -0.5988 3.5994
H 0.3937 -1.1563 -1.2087

16
CC(=O)Oc1cc([N+](=O)[O-])on1 conformer 3, 4.72 kcal/mol
C 1.8506 0.8413 1.6849
C 2.2013 -0.5224 1.1747
O 3.1764 -1.1418 1.4485
O 1.2666 -1.1634 0.3478
C 0.2883 -0.5005 -0.2879
C -1.0214 -1.0151 -0.4794
C -1.5818 -0.0328 -1.2137
N -2.9185 0.0821 -1.7470
O -3.1850 1.0839 -2.3843
O -3.6638 -0.8541 -1.4997
O -0.7484 0.9742 -1.4599
N 0.4706 0.6617 -0.8673
H 2.4973 1.0446 2.5308
H 0.8059 0.8958 1.9822
H 2.0140 1.5818 0.9064
H -1.4522 -1.9353 -0.1362